**Enthalpies of homolysis (computed, isolated molecules, 298.15 K, machine-learned potential, ±1.8 kJ/mol)**

O=C(CS)OCBr:

bond: radicals formed | enthalpy of homolysis (kJ/mol)
C-H: O=C(CS)O[CH]Br + hydrogen atom, [H] | 417
C-O: O=[C]CS + [O]CBr | 399
S-H: O=C(C[S])OCBr + hydrogen atom, [H] | 367
C-O: [O]C(=O)CS + [CH2]Br | 362
C-C: O=[C]OCBr + [CH2]S | 361
C-H: O=C([CH]S)OCBr + hydrogen atom, [H] | 349
C-S: [CH2]C(=O)OCBr + sulfanyl radical, [SH] | 287
C-Br: [CH2]OC(=O)CS + bromine atom, [Br] | 284

O=C(CS)OCCl:

C-H: O=C(CS)O[CH]Cl + hydrogen atom, [H] | 413
C-O: O=[C]CS + [O]CCl | 399
S-H: O=C(C[S])OCCl + hydrogen atom, [H] | 367
C-O: [O]C(=O)CS + [CH2]Cl | 360
C-C: O=[C]OCCl + [CH2]S | 360
C-H: O=C([CH]S)OCCl + hydrogen atom, [H] | 357
C-Cl: [CH2]OC(=O)CS + chlorine atom, [Cl] | 344
C-S: [CH2]C(=O)OCCl + sulfanyl radical, [SH] | 287

O=C(CS)OCF:

C-F: [CH2]OC(=O)CS + fluorine atom, [F] | 480
C-H: O=C(CS)O[CH]F + hydrogen atom, [H] | 426
C-O: [O]C(=O)CS + [CH2]F | 392
C-O: O=[C]CS + [O]CF | 390
S-H: O=C(C[S])OCF + hydrogen atom, [H] | 367
C-C: O=[C]OCF + [CH2]S | 356
C-H: O=C([CH]S)OCF + hydrogen atom, [H] | 349
C-S: [CH2]C(=O)OCF + sulfanyl radical, [SH] | 287